Bonds broken and formed, computed (isolated molecules, 298.15 K, bond dissociation enthalpies in kJ/mol, ±2 kJ/mol):

CC(=O)NCC(=O)CS + F (hydrogen fluoride) → CC(=O)NCF + O=CCS; broken C-C in CC(=O)NCC(=O)CS 329.3, F-H in F (hydrogen fluoride) 570.3; formed C-F in CC(=O)NCF 457.3, C-H in O=CCS 375.2; ΔH 899.6 - 832.5 = 67.1 kJ/mol

CC(=O)OCC(=O)CO + Cl (hydrogen chloride) → CC(=O)OCC(=O)Cl + CO (methanol); broken C-C in CC(=O)OCC(=O)CO 345.2, Cl-H in Cl (hydrogen chloride) 431.1; formed C-Cl in CC(=O)OCC(=O)Cl 352.3, C-H in CO (methanol) 401.6; ΔH 776.3 - 753.9 = 22.4 kJ/mol

CC(C)CC(=O)CN + N (ammonia) → CN (methylamine) + CCCC(=O)CN; broken C-C in CC(C)CC(=O)CN 369.5, N-H in N (ammonia) 448.6; formed C-N in CN (methylamine) 352.4, C-H in CCCC(=O)CN 412.6; ΔH 818.1 - 765.0 = 53.1 kJ/mol

CC(C)CC(=O)COO + OO (hydrogen peroxide) → O=C(CO)COO + CC(C)O (2-propanol); broken C-C in CC(C)CC(=O)COO 345.9, O-O in OO (hydrogen peroxide) 209.5; formed C-O in O=C(CO)COO 370.8, C-O in CC(C)O (2-propanol) 398.9; ΔH 555.4 - 769.7 = -214.3 kJ/mol

CC(C)CC(=O)CS + [H][H] (hydrogen) → CC(C)C (isobutane) + O=CCS; broken C-C in CC(C)CC(=O)CS 355.5, H-H in [H][H] (hydrogen) 435.4; formed C-H in CC(C)C (isobutane) 425.8, C-H in O=CCS 375.2; ΔH 790.9 - 801.0 = -10.1 kJ/mol

CCC(=O)CB(O)O + CCl (chloromethane) → CC(C)C(=O)CB(O)O + Cl (hydrogen chloride); broken C-H in CCC(=O)CB(O)O 381.7, C-Cl in CCl (chloromethane) 349.7; formed C-C in CC(C)C(=O)CB(O)O 334.0, H-Cl in Cl (hydrogen chloride) 431.1; ΔH 731.4 - 765.1 = -33.7 kJ/mol

CCC(=O)CC#N + S (hydrogen sulfide) → N#CCS + CCC=O (propanal); broken C-C in CCC(=O)CC#N 313.8, S-H in S (hydrogen sulfide) 380.5; formed C-S in N#CCS 269.4, C-H in CCC=O (propanal) 373.7; ΔH 694.3 - 643.1 = 51.2 kJ/mol

CCC(=O)CC(=O)OC + OO (hydrogen peroxide) → COC(=O)O + CCC(=O)CO; broken C-C in CCC(=O)CC(=O)OC 360.9, O-O in OO (hydrogen peroxide) 209.5; formed C-O in COC(=O)O 468.3, C-O in CCC(=O)CO 377.7; ΔH 570.4 - 846.0 = -275.6 kJ/mol